Reaction energies, calculated (gas phase, 298.15 K, from a machine-learned potential, ±3 kJ/mol)

| reaction | type | heat of reaction (kJ/mol) |
| --- | --- | --- |
| C=Cc1ccnc([N+](=O)[O-])n1 + Br (hydrogen bromide) → CC(Br)c1ccnc([N+](=O)[O-])n1 | addition of hydrogen bromide to the C=C bond | -63.8 |
| C=Cc1ccnc([N+](=O)[O-])n1 + Br (hydrogen bromide) → O=[N+]([O-])c1nccc(CCBr)n1 | addition of hydrogen bromide to the C=C bond | -65.7 |
| C=Cc1ccnc([N+](=O)[O-])n1 + O (water) → O=[N+]([O-])c1nccc(CCO)n1 | addition of water to the C=C bond | -38.2 |
| C=Cc1ccnc([N+](=O)[O-])n1 + Cl (hydrogen chloride) → CC(Cl)c1ccnc([N+](=O)[O-])n1 | addition of hydrogen chloride to the C=C bond | -57.4 |
| C=Cc1ccnc([N+](=O)[O-])n1 + BrBr (bromine) → O=[N+]([O-])c1nccc(C(Br)CBr)n1 | addition of bromine to the C=C bond | -103.6 |
| C=Cc1ccnc([N+](=O)[O-])n1 + O[N+](=O)[O-] (nitric acid) → C=Cc1cc([N+](=O)[O-])nc([N+](=O)[O-])n1 + O (water) | nitration of the aromatic ring with nitric acid | -99.9 |
| C=Cc1ccnc([N+](=O)[O-])n1 + O[N+](=O)[O-] (nitric acid) → C=Cc1nc([N+](=O)[O-])ncc1[N+](=O)[O-] + O (water) | nitration of the aromatic ring with nitric acid | -87.3 |
| C#CCCc1ccc(C)cc1 + ClCl (chlorine) → C#CCCc1ccc(C)c(Cl)c1 + Cl (hydrogen chloride) | chlorination of the aromatic ring | -127.2 |
| C#CCCc1ccc(C)cc1 + C (methane) → C#CCC (ethylacetylene) + Cc1ccc(C)cc1 | exchange of groups with methane | 12.4 |
| C#CCCc1ccc(C)cc1 + C (methane) → C#CC (propyne) + CCc1ccc(C)cc1 | exchange of groups with methane | 10.0 |
| C#CCCc1ccc(C)cc1 + ClCl (chlorine) → C#CCCc1ccc(CCl)cc1 + Cl (hydrogen chloride) | chlorination of a saturated carbon | -114.3 |
| C#CCCc1ccc(C)cc1 + ClCl (chlorine) → C#CCC(Cl)c1ccc(C)cc1 + Cl (hydrogen chloride) | chlorination of a saturated carbon | -122.6 |
| C#CCCc1ccc(C)cc1 + ClCl (chlorine) → C#CCCc1ccc(C)cc1Cl + Cl (hydrogen chloride) | chlorination of the aromatic ring | -126.8 |
| C#CCCc1ccc(C)cc1 + O[N+](=O)[O-] (nitric acid) → C#CCCc1ccc(C)c([N+](=O)[O-])c1 + O (water) | nitration of the aromatic ring with nitric acid | -121.5 |
| C#CCCc1ccc(C)cc1 + O[N+](=O)[O-] (nitric acid) → C#CCCc1ccc(C)cc1[N+](=O)[O-] + O (water) | nitration of the aromatic ring with nitric acid | -121.9 |
| CC(=O)OCOC(=O)c1cccc(CO)c1 + ClCl (chlorine) → CC(=O)OCOC(=O)c1cc(Cl)cc(CO)c1 + Cl (hydrogen chloride) | chlorination of the aromatic ring | -120.0 |
| CC(=O)OCOC(=O)c1cccc(CO)c1 + O[N+](=O)[O-] (nitric acid) → CC(=O)OCOC(=O)c1ccc([N+](=O)[O-])c(CO)c1 + O (water) | nitration of the aromatic ring with nitric acid | -117.8 |
| CC(=O)OCOC(=O)c1cccc(CO)c1 + C (methane) → CC (ethane) + O=COCOC(=O)c1cccc(CO)c1 | exchange of groups with methane | 43.9 |
| CC(=O)OCOC(=O)c1cccc(CO)c1 + ClCl (chlorine) → CC(=O)OCOC(=O)c1cccc(CO)c1Cl + Cl (hydrogen chloride) | chlorination of the aromatic ring | -101.5 |
| CC(=O)OCOC(=O)c1cccc(CO)c1 + O (water) → CC(=O)O (acetic acid) + O=C(OCO)c1cccc(CO)c1 | hydrolysis of the C(=O)-O bond | -6.4 |
| CC(=O)OCOC(=O)c1cccc(CO)c1 → CC(=O)OCOC(=O)c1cccc(C=O)c1 + [H][H] (hydrogen) | loss of hydrogen from the alcohol | 59.8 |
| CC(=O)OCOC(=O)c1cccc(CO)c1 + ClCl (chlorine) → CC(=O)OC(Cl)OC(=O)c1cccc(CO)c1 + Cl (hydrogen chloride) | chlorination of a saturated carbon | -115.9 |
| CC(=O)OCOC(=O)c1cccc(CO)c1 + O[N+](=O)[O-] (nitric acid) → CC(=O)OCOC(=O)c1cccc(CO)c1[N+](=O)[O-] + O (water) | nitration of the aromatic ring with nitric acid | -97.5 |
| C=C(C)C(Cl)CCC(F)F + O (water) → CC(C)(O)C(Cl)CCC(F)F | addition of water to the C=C bond | -58.0 |
| C=C(C)C(Cl)CCC(F)F + Br (hydrogen bromide) → CC(CBr)C(Cl)CCC(F)F | addition of hydrogen bromide to the C=C bond | -64.5 |
| C=C(C)C(Cl)CCC(F)F + ClCl (chlorine) → C=C(C)C(Cl)CC(Cl)C(F)F + Cl (hydrogen chloride) | chlorination of a saturated carbon | -117.6 |
| C=C(C)C(Cl)CCC(F)F + Cl (hydrogen chloride) → CC(C)(Cl)C(Cl)CCC(F)F | addition of hydrogen chloride to the C=C bond | -69.9 |
| C=C(C)C(Cl)CCC(F)F + ClCl (chlorine) → C=C(C)C(Cl)(Cl)CCC(F)F + Cl (hydrogen chloride) | chlorination of a saturated carbon | -109.6 |
| C=C(C)C(Cl)CCC(F)F + [H][H] (hydrogen) → CC(C)C(Cl)CCC(F)F | hydrogenation of the C=C bond | -121.8 |
| C=C(C)C(Cl)CCC(F)F → C=C(C)C=CCC(F)F + Cl (hydrogen chloride) | loss of hydrogen chloride | 45.7 |
| C=C(C)C(Cl)CCC(F)F + C (methane) → C=C(C)C(Cl)CC + CC(F)F | exchange of groups with methane | 6.5 |
| CCCNC(=O)CCl + C (methane) → CC (ethane) + CCNC(=O)CCl | exchange of groups with methane | 11.9 |
| CCCNC(=O)CCl + ClCl (chlorine) → CC(Cl)CNC(=O)CCl + Cl (hydrogen chloride) | chlorination of a saturated carbon | -135.0 |
| CCCNC(=O)CCl + O (water) → CCCN + O=C(O)CCl | hydrolysis of the C(=O)-N bond | 46.0 |
| CCCNC(=O)CCl + C (methane) → CCCNC(C)=O + CCl (chloromethane) | exchange of groups with methane | 13.5 |
| CCCNC(=O)CCl + ClCl (chlorine) → CCCNC(=O)C(Cl)Cl + Cl (hydrogen chloride) | chlorination of a saturated carbon | -97.9 |
| CCCNC(=O)CCl + O (water) → CCCNC(=O)CO + Cl (hydrogen chloride) | exchange of chlorine for hydroxyl | 17.0 |
| N#CC(CC=O)N=O + NO (hydroxylamine) → N#CC(CC=NO)N=O + O (water) | oxime formation | -50.9 |
| N#CC(CC=O)N=O + C#N (hydrogen cyanide) → N#CC(O)CC(C#N)N=O | addition of hydrogen cyanide to the carbonyl group | -50.0 |
| N#CC(CC=O)N=O + ClCl (chlorine) → N#CC(N=O)C(Cl)C=O + Cl (hydrogen chloride) | chlorination of a saturated carbon | -96.4 |
| N#CC(CC=O)N=O + O (water) → NC(=O)C(CC=O)N=O | addition of water to the C≡N bond | -97.8 |
| N#CC(CC=O)N=O + C (methane) → CC(C#N)N=O + CC=O (acetaldehyde) | exchange of groups with methane | 6.4 |
| N#CC(CC=O)N=O + CO (methanol) → COC(O)CC(C#N)N=O | addition of methanol to the carbonyl group | -48.0 |
| N#CC(CC=O)N=O + C (methane) → CCC=O (propanal) + N#CCN=O | exchange of groups with methane | 19.4 |
| N#CC(CC=O)N=O + [H][H] (hydrogen) → N#CC(CCO)N=O | hydrogenation of the C=O bond | -76.3 |